Calculated conformers (gas phase, atoms numbered as in the SMILES, hydrogens last, machine-learned potential, ±0.4 kJ/mol)

Nc1ccc([C@H](O)/C=C\C(=O)CO)cc1

conformer	shape	relative energy (kJ/mol)
1	H16-N1-C2-C3 157°; C4-C5-C6-O7 42°; C5-C6-O7-H21 53°; C5-C6-C8-C9 -96°; C8-C9-C10-O11 13°; hydrogen bond O13-H···O11 2.01 Å	0.00
2	H16-N1-C2-C3 26°; C4-C5-C6-O7 -143°; C5-C6-O7-H21 55°; C5-C6-C8-C9 -98°; C8-C9-C10-O11 15°; hydrogen bond O13-H···O11 2.01 Å	0.21
3	H16-N1-C2-C3 156°; C4-C5-C6-O7 33°; C5-C6-O7-H21 166°; C5-C6-C8-C9 -164°; C8-C9-C10-O11 -18°; hydrogen bond O7-H···O11 2.05 Å; hydrogen bond O13-H···O11 2.02 Å	1.99
4	H16-N1-C2-C3 -27°; C4-C5-C6-O7 31°; C5-C6-O7-H21 175°; C5-C6-C8-C9 -104°; C8-C9-C10-O11 12°; hydrogen bond O13-H···O11 2.01 Å	4.02
5	H16-N1-C2-C3 -26°; C4-C5-C6-O7 -117°; C5-C6-O7-H21 45°; C5-C6-C8-C9 -94°; C8-C9-C10-O11 -180°; hydrogen bond O13-H···O11 1.96 Å	13.34

COC(=O)N1CC[C@H](C=O)CC1=O

conformer	shape	relative energy (kJ/mol)
1	C1-O2-C3-O4 -6°; O2-C3-N5-C6 165°; C7-C8-C9-O10 -116°	0.00
2	C1-O2-C3-O4 0°; O2-C3-N5-C6 176°; C7-C8-C9-O10 -113°	2.12
3	C1-O2-C3-O4 -1°; O2-C3-N5-C6 177°; C7-C8-C9-O10 -4°	2.20
4	C1-O2-C3-O4 -5°; O2-C3-N5-C6 166°; C7-C8-C9-O10 114°	3.12
5	C1-O2-C3-O4 -1°; O2-C3-N5-C6 172°; C7-C8-C9-O10 4°	3.89

C#CC1(S(N)(=O)=O)CCCCC1

conformer	shape	relative energy (kJ/mol)
1	C2-C3-S4-N5 -58°; C3-S4-N5-H14 -127°; C2 on C3 axial; S4 on C3 equatorial	0.00
2	C2-C3-S4-N5 -55°; C3-S4-N5-H14 62°; C2 on C3 axial; S4 on C3 equatorial	0.52
3	C2-C3-S4-N5 -180°; C3-S4-N5-H14 -117°; C2 on C3 axial; S4 on C3 equatorial	5.43
4	C2-C3-S4-N5 -52°; C3-S4-N5-H14 -72°; C2 on C3 equatorial; S4 on C3 axial	11.10
5	C2-C3-S4-N5 180°; C3-S4-N5-H14 119°; C2 on C3 equatorial; S4 on C3 axial	25.56

COc1ccc(CCCCl)cc1

conformer	shape	relative energy (kJ/mol)
1	C1-O2-C3-C4 179°; C5-C6-C7-C8 76°; C6-C7-C8-C9 59°; C7-C8-C9-Cl10 63°	0.00
2	C1-O2-C3-C4 -180°; C5-C6-C7-C8 -90°; C6-C7-C8-C9 178°; C7-C8-C9-Cl10 64°	4.57
3	C1-O2-C3-C4 0°; C5-C6-C7-C8 -70°; C6-C7-C8-C9 -61°; C7-C8-C9-Cl10 -179°	4.97
4	C1-O2-C3-C4 180°; C5-C6-C7-C8 -90°; C6-C7-C8-C9 -180°; C7-C8-C9-Cl10 180°	6.12